Computed conformers (gas phase, atoms numbered as in the SMILES, hydrogens last, machine-learned potential, ±0.1 kcal/mol)

**Cc1ccnc(NNCN)n1**

conformer: shape | energy above the lowest (kcal/mol)
1: N5-C6-N7-N8 166°; C6-N7-N8-C9 91°; N7-N8-C9-N10 72°; N8-C9-N10-H21 52° | 0.00
2: N5-C6-N7-N8 -16°; C6-N7-N8-C9 105°; N7-N8-C9-N10 -53°; N8-C9-N10-H21 64° | 0.22
3: N5-C6-N7-N8 -15°; C6-N7-N8-C9 91°; N7-N8-C9-N10 72°; N8-C9-N10-H21 52° | 0.22
4: N5-C6-N7-N8 163°; C6-N7-N8-C9 105°; N7-N8-C9-N10 -53°; N8-C9-N10-H21 65° | 0.50
5: N5-C6-N7-N8 -14°; C6-N7-N8-C9 89°; N7-N8-C9-N10 -176°; N8-C9-N10-H21 69° | 0.99

**Cc1ccnc(OC(F)(F)F)c1/C=C(S)/N=C/[C@H]1C[C@@H]1NN**

1: N5-C6-O7-C8 4°; C6-O7-C8-F9 -64°; C6-C12-C13-C14 -117°; C13-C14-S15-H29 11°; C13-C14-N16-C17 -179° | 0.00
2: N5-C6-O7-C8 -2°; C6-O7-C8-F9 -61°; C6-C12-C13-C14 -105°; C13-C14-S15-H29 -169°; C13-C14-N16-C17 -56° | 0.44
3: N5-C6-O7-C8 4°; C6-O7-C8-F9 -64°; C6-C12-C13-C14 -118°; C13-C14-S15-H29 176°; C13-C14-N16-C17 52° | 0.58
4: N5-C6-O7-C8 2°; C6-O7-C8-F9 61°; C6-C12-C13-C14 112°; C13-C14-S15-H29 -9°; C13-C14-N16-C17 55° | 0.69
5: N5-C6-O7-C8 -12°; C6-O7-C8-F9 -174°; C6-C12-C13-C14 -71°; C13-C14-S15-H29 170°; C13-C14-N16-C17 56° | 3.13

**Cc1ccnc(OC(F)(F)F)c1/C=C(S)\N=C/[C@H]1C[C@H]1NN**

1: N5-C6-O7-C8 5°; C6-O7-C8-F9 59°; C6-C12-C13-C14 -119°; C13-C14-S15-H29 159°; C13-C14-N16-C17 70° | 0.00
2: N5-C6-O7-C8 -3°; C6-O7-C8-F9 -60°; C6-C12-C13-C14 118°; C13-C14-S15-H29 4°; C13-C14-N16-C17 -70° | 2.62
3: N5-C6-O7-C8 0°; C6-O7-C8-F9 -180°; C6-C12-C13-C14 117°; C13-C14-S15-H29 -159°; C13-C14-N16-C17 -70° | 3.09
4: N5-C6-O7-C8 -25°; C6-O7-C8-F9 72°; C6-C12-C13-C14 -54°; C13-C14-S15-H29 -147°; C13-C14-N16-C17 -81° | 6.28

**Cc1ccnc2c(/C=N/O)ccnc12**

1: C6-C7-C8-N9 -180°; C8-N9-O10-H21 -180° | 0.00
2: C6-C7-C8-N9 -1°; C8-N9-O10-H21 -180° | 5.59

**Cc1ccnc2c(/C=N\O)ccnc12**

1: C6-C7-C8-N9 179°; C8-N9-O10-H21 -180° | 0.00
2: C6-C7-C8-N9 9°; C8-N9-O10-H21 -6°; hydrogen bond O10-H···N5 1.65 Å | 2.09

**Cc1ccnc2c(N)cnc(/C=N\O)c12**

1: C6-C7-N8-H21 16°; N10-C11-C12-N13 11°; C12-N13-O14-H25 -7°; hydrogen bond O14-H···N10 1.70 Å | 0.00
2: C6-C7-N8-H21 156°; N10-C11-C12-N13 -116°; C12-N13-O14-H25 175° | 1.23
3: C6-C7-N8-H21 17°; N10-C11-C12-N13 115°; C12-N13-O14-H25 -175° | 1.24